Relaxed molecules, computed positions (Å). Atoms in no particular order

atom x y z
H1 -0.089 0.637 -2.046
H2 -2.432 -1.735 1.074
O3 3.611 -0.171 -0.566
O4 -0.651 0.739 1.555
O5 -1.184 -0.035 -0.485
C6 1.221 -0.129 -0.556
C7 -1.377 0.088 0.853
C8 -0.023 0.617 -0.960
C9 -2.583 -0.679 1.289
H10 3.279 -0.940 -0.075
H11 0.049 1.641 -0.596
H12 -2.738 -0.532 2.352
C13 2.547 0.509 -0.981
H14 -3.455 -0.347 0.730
O15 2.594 1.513 -1.633
O16 1.233 -1.175 0.048

Bonds of each atom but hydrogen, with their lengths:
O3: H10 0.971, C13 1.329
O4: C7 1.202
O5: C7 1.357, C8 1.414
C6: C8 1.506, C13 1.532, O16 1.208
C7: O4 1.202, O5 1.357, C9 1.494
C8: H1 1.088, O5 1.414, C6 1.506, H11 1.089
C9: H2 1.088, C7 1.494, H12 1.084, H14 1.088
C13: O3 1.329, C6 1.532, O15 1.198
O15: C13 1.198
O16: C6 1.208

Double bonds: O4=C7, C6=O16, C13=O15

SMILES: CC(=O)OCC(=O)C(=O)O

Atoms in the order of the SMILES: C9, C7, O4, O5, C8, C6, O16, C13, O15, O3


atom x y z
C1 2.670 -2.310 -0.428
H2 -3.163 1.146 3.955
H3 -4.048 1.778 2.697
O4 1.842 -1.395 -3.645
H5 0.869 -0.286 2.121
N6 3.754 -2.201 -0.043
C7 -0.051 0.136 1.736
C8 -2.401 1.244 0.781
C9 1.330 1.314 -1.523
H10 2.069 1.232 -3.499
C11 1.523 -0.657 -2.750
N12 1.693 0.712 -2.723
C13 -2.307 0.902 2.133
C14 -1.117 0.342 2.600
C15 1.286 -2.374 -0.900
H16 1.918 0.057 0.040
H17 -1.027 0.073 3.644
H18 -0.242 -1.131 -1.707
H19 -1.424 1.324 -1.113
N20 -3.400 1.062 2.981
O21 1.324 2.498 -1.325
H22 0.650 -2.675 -0.068
C23 0.817 -1.033 -1.455
C24 1.001 0.190 -0.544
H25 1.217 -3.132 -1.679
H26 -3.314 1.683 0.403
C27 -1.331 1.031 -0.075
C28 -0.139 0.473 0.388

Bonds of each atom but hydrogen, with their lengths:
C1: N6 1.155, C15 1.464
O4: C11 1.203
N6: C1 1.155
C7: H5 1.083, C14 1.388, C28 1.392
C8: C13 1.398, H26 1.081, C27 1.387
C9: N12 1.391, O21 1.200, C24 1.526
C11: O4 1.203, N12 1.380, C23 1.522
N12: C9 1.391, H10 1.007, C11 1.380
C13: C8 1.398, C14 1.396, N20 1.393
C14: C7 1.388, C13 1.396, H17 1.082
C15: C1 1.464, H22 1.090, C23 1.525, H25 1.089
N20: H2 1.006, H3 1.007, C13 1.393
O21: C9 1.200
C23: C11 1.522, C15 1.525, H18 1.093, C24 1.536
C24: C9 1.526, H16 1.095, C23 1.536, C28 1.499
C27: C8 1.387, H19 1.083, C28 1.395
C28: C7 1.392, C24 1.499, C27 1.395

Double bonds: O4=C11, C9=O21
Triple bond: C1#N6
Aromatic bonds: C7:C14, C7:C28, C8:C13, C8:C27, C13:C14, C27:C28

SMILES: N#CC[C@@H]1C(=O)NC(=O)[C@H]1c1ccc(N)cc1

Atoms in the order of the SMILES: N6, C1, C15, C23, C11, O4, N12, C9, O21, C24, C28, C27, C8, C13, N20, C14, C7


atom x y z
C1 -0.251 -1.251 0.885
C2 2.009 2.427 3.864
C3 -0.001 0.131 1.415
C4 -1.802 -0.766 -1.032
O5 1.238 0.554 1.031
H6 1.380 -1.893 -1.213
C7 -0.552 -1.204 -0.593
H8 2.183 2.630 4.892
Cl9 -1.481 -0.950 -5.003
N10 -0.875 0.760 2.078
H11 -0.571 1.681 2.377
H12 0.870 -1.759 -3.635
C13 0.128 -1.483 -2.900
H14 2.467 2.099 0.709
H15 -3.063 -0.349 -2.727
C16 -1.123 -1.046 -3.310
C17 -2.095 -0.685 -2.386
H18 0.773 2.562 0.904
H19 0.630 -1.865 1.067
H20 -2.549 -0.478 -0.303
C21 1.564 1.914 1.285
C22 0.405 -1.557 -1.539
C23 1.810 2.192 2.700
H24 -1.093 -1.665 1.434

Bonds of each atom but hydrogen, with their lengths:
C1: C3 1.501, C7 1.509, H19 1.089, H24 1.087
C2: H8 1.062, C23 1.204
C3: C1 1.501, O5 1.364, N10 1.265
C4: C7 1.395, C17 1.388, H20 1.083
O5: C3 1.364, C21 1.421
C7: C1 1.509, C4 1.395, C22 1.391
Cl9: C16 1.733
N10: C3 1.265, H11 1.015
C13: H12 1.080, C16 1.387, C22 1.391
C16: Cl9 1.733, C13 1.387, C17 1.389
C17: C4 1.388, H15 1.080, C16 1.389
C21: O5 1.421, H14 1.087, H18 1.091, C23 1.463
C22: H6 1.082, C7 1.391, C13 1.391
C23: C2 1.204, C21 1.463

Double bond: C3=N10
Triple bond: C2#C23
Aromatic bonds: C4:C7, C4:C17, C7:C22, C13:C16, C13:C22, C16:C17

SMILES: C#CCOC(=N)Cc1ccc(Cl)cc1

Atoms in the order of the SMILES: C2, C23, C21, O5, C3, N10, C1, C7, C4, C17, C16, Cl9, C13, C22


atom x y z
H1 -1.180 -0.054 2.117
H2 3.117 0.109 1.085
O3 -2.427 1.854 -0.745
H4 -1.377 -1.606 1.299
N5 -1.581 1.536 0.051
C6 0.246 -0.007 -0.270
C7 2.353 -0.108 -1.003
H8 -1.746 -0.344 -0.887
C9 2.343 0.039 0.343
C10 -1.214 0.073 -0.032
H11 0.588 -0.235 -2.402
H12 -2.737 -0.477 1.386
O13 1.069 0.102 0.811
C14 0.981 -0.134 -1.406
H15 3.223 -0.190 -1.628
C16 -1.657 -0.556 1.280

Bonds of each atom but hydrogen, with their lengths:
O3: N5 1.204
N5: O3 1.204, C10 1.511
C6: C10 1.481, O13 1.363, C14 1.359
C7: C9 1.354, C14 1.430, H15 1.074
C9: H2 1.074, C7 1.354, O13 1.359
C10: N5 1.511, C6 1.481, H8 1.090, C16 1.521
O13: C6 1.363, C9 1.359
C14: C6 1.359, C7 1.430, H11 1.075
C16: H1 1.086, H4 1.087, C10 1.521, H12 1.088

Double bond: O3=N5
Aromatic bonds: C6:O13, C6:C14, C7:C9, C7:C14, C9:O13

SMILES: C[C@@H](N=O)c1ccco1

Atoms in the order of the SMILES: C16, C10, N5, O3, C6, C14, C7, C9, O13